Deprotonation enthalpies of COCC1C(=O)NC1Oc1ccccc1 (computed, isolated molecules, 298.15 K, from a machine-learned potential, ±0.6 kcal/mol)

ion formed: atom | deprotonation enthalpy (kcal/mol)
- COCC1C(=O)[N-]C1Oc1ccccc1: N | 346.7
- COC[C-]1C(=O)NC1Oc1ccccc1: C | 358.8